## Calculated isomers (gas phase, 298.15 K)

### C8H13BN2O4 (±0.03 eV)

isomer: relative enthalpy (eV)
- OB(O)[C@@H]1CC[C@H](COc2cnon2)C1: 3.999
- Cc1cc(B(O)O)c([N+](=O)[O-])n1C(C)C: 3.843
- CCOc1cc(O)cc(N(N)B(O)O)c1: 1.651
- CC(=O)Nc1c[nH]c(CCOB(O)O)c1: 0.000

### C10H15NOSi (±0.02 eV)

- C[Si](C)(C)C(=O)Cc1ccncc1: 1.182
- CC(=O)NC[SiH2]Cc1ccccc1: 1.155
- C[Si](C)(C)c1ccccc1C(N)=O: 0.000

### C6H7Br (±0.007 eV)

- C#CC/C=C\CBr: 0.088
- C#CC/C=C/CBr: 0.000

### C9H13FN4O3S (±0.012 eV)

- O[C@@H]1CC[C@@]2(F)SCO[C@H]2[C@H]1OCc1nnn[nH]1: 0.189
- O[C@@H]1CC[C@]2(F)SCO[C@@H]2[C@@H]1OCc1nnn[nH]1: 0.173
- O[C@@H]1CC[C@@]2(F)SCO[C@@H]2[C@H]1OCc1nnn[nH]1: 0.103
- O[C@@H]1CC[C@@]2(F)SCO[C@H]2[C@@H]1OCc1nnn[nH]1: 0.000

### C5H10O3S (±0.008 eV)

- CC(=O)C[C@@H](O)[S@](C)=O: 0.028
- CC(=O)C[C@@H](O)[S@@](C)=O: 0.000

### C7H10O3 (±0.009 eV)

- O=C(O)C/C=C\C=C/CO: 0.110
- O=C(O)C/C=C/C=C\CO: 0.075
- O=C(O)C/C=C\C=C\CO: 0.067
- O=C(O)C/C=C/C=C/CO: 0.000

### C10H6N4O3S (±0.03 eV)

- O=S(=O)(c1ccncn1)c1cccc2nonc12: 0.601
- O=S(=O)(c1cnnnc1)c1cccc2ocnc12: 0.000

### C11H20OSi (±0.01 eV)

- C#CC[Si](C)(C)[C@@H]1CC[C@@H](OC)C1: 0.038
- C#CC[Si](C)(C)[C@@H]1CC[C@H](OC)C1: 0.000